Calculated positions (Å) and forces (eV/Å, ±0.009), distorted molecules. Atoms in the order of the SMILES, hydrogens last

**CC#CCOC(=O)/C=C\COC**

Energy above the relaxed shape: 0.56 eV

Positions:
C1 -5.61 -0.29 2.41
C2 -4.24 -0.05 2.10
C3 -3.03 0.21 1.81
C4 -1.65 0.47 1.59
O5 -1.31 -0.06 0.27
C6 -0.06 0.13 -0.09
O7 0.78 0.58 0.67
C8 0.18 -0.39 -1.46
C9 1.45 -0.42 -2.01
C10 2.71 -0.01 -1.34
O11 3.76 -0.24 -2.21
C12 5.01 0.10 -1.69
H13 -5.79 -1.38 2.52
H14 -5.92 0.21 3.29
H15 -6.21 0.09 1.62
H16 -1.43 1.52 1.62
H17 -0.99 -0.06 2.25
H18 -0.69 -0.78 -1.98
H19 1.51 -0.82 -2.97
H20 2.88 -0.51 -0.38
H21 2.67 1.12 -1.10
H22 5.01 1.22 -1.51
H23 5.22 -0.41 -0.76
H24 5.76 -0.13 -2.48

Forces:
C1 0.02 -1.39 0.20
C2 5.84 1.30 -1.21
C3 -5.89 -1.38 1.60
C4 0.91 -0.37 -1.09
O5 -1.32 0.39 -0.12
C6 1.29 -0.43 0.34
O7 -0.17 0.10 -0.62
C8 1.72 0.15 -0.44
C9 -2.84 0.17 2.13
C10 0.33 2.01 0.55
O11 0.06 -0.74 -0.75
C12 0.14 1.62 -1.16
H13 -0.06 0.65 -0.06
H14 -0.12 0.30 0.84
H15 -0.87 0.23 -0.96
H16 0.21 0.42 -0.02
H17 0.15 -0.12 0.85
H18 0.46 0.23 0.03
H19 0.41 -0.52 -1.39
H20 -0.24 -0.07 0.06
H21 -0.09 -1.32 -0.11
H22 0.28 -0.95 0.02
H23 0.23 -0.38 0.51
H24 -0.44 0.10 0.81

**F[C@H]1C=CC2=CC=C[C@@H]21**

Energy above the relaxed shape: 1.20 eV

Positions:
F1 -2.82 -0.04 -0.03
C2 -1.48 0.12 0.51
C3 -1.16 -0.88 1.52
C4 0.16 -1.33 1.32
C5 0.68 -0.56 0.24
C6 1.92 0.03 -0.22
C7 1.57 0.95 -1.24
C8 0.24 1.07 -1.42
C9 -0.43 0.01 -0.69
H10 -1.47 1.17 0.84
H11 -1.85 -1.20 2.16
H12 0.64 -1.99 1.89
H13 2.82 -0.15 0.24
H14 2.29 1.66 -1.67
H15 -0.19 1.74 -2.22
H16 -0.77 -0.82 -1.31

Forces:
F1 1.13 -0.12 0.80
C2 -1.65 2.34 -2.87
C3 4.66 -0.44 -2.80
C4 -4.26 3.66 -1.43
C5 3.26 1.20 -3.04
C6 -4.90 -2.16 1.38
C7 1.09 2.07 -0.34
C8 -0.71 1.11 -2.04
C9 -0.15 -1.61 3.45
H10 0.06 -0.52 0.27
H11 -2.47 -1.34 2.60
H12 2.02 -2.57 2.27
H13 2.12 -0.16 0.74
H14 -0.36 -0.69 0.01
H15 0.34 -0.93 1.13
H16 -0.16 0.14 -0.14

**C[S@](=O)[C@H]1CC[C@@H](F)C1**

Energy above the relaxed shape: 0.46 eV

Positions:
C1 1.26 -1.93 -1.69
S2 1.09 -1.65 0.07
O3 0.52 -2.78 0.58
C4 -0.23 -0.42 -0.03
C5 -0.77 -0.10 1.36
C6 -1.28 1.33 1.21
C7 -0.19 1.99 0.39
F8 0.88 2.30 1.23
C9 0.27 0.93 -0.61
H10 0.30 -2.28 -2.08
H11 2.02 -2.70 -1.82
H12 1.58 -1.01 -2.19
H13 -1.01 -0.86 -0.65
H14 0.05 -0.12 2.09
H15 -1.52 -0.81 1.69
H16 -2.21 1.34 0.64
H17 -1.45 1.85 2.15
H18 -0.49 2.93 -0.09
H19 1.36 0.97 -0.68
H20 -0.14 1.11 -1.60

Forces:
C1 0.05 0.23 -0.08
S2 3.39 6.94 -3.12
O3 -3.46 -7.31 3.42
C4 0.09 0.15 -0.16
C5 0.04 -0.01 0.00
C6 0.01 0.01 0.02
C7 0.02 -0.01 -0.04
F8 0.00 0.01 0.01
C9 -0.07 0.00 0.04
H10 -0.02 -0.01 -0.02
H11 0.01 -0.01 0.00
H12 0.00 -0.03 -0.06
H13 -0.02 0.01 -0.01
H14 0.00 0.01 -0.01
H15 -0.03 -0.01 0.01
H16 -0.02 0.00 -0.01
H17 0.00 0.01 0.01
H18 -0.01 0.00 0.01
H19 0.01 -0.01 0.00
H20 0.00 0.00 0.00

**C=C[C@H](O/C=C\C(N)=O)[Si](C)(C)C**

Energy above the relaxed shape: 0.37 eV

Positions:
C1 1.45 -2.29 -0.28
C2 1.71 -1.06 -0.71
C3 1.03 0.18 -0.21
O4 0.24 -0.07 0.96
C5 0.95 -0.23 2.11
C6 0.41 -0.59 3.28
C7 -1.00 -0.92 3.57
N8 -1.88 -0.90 2.53
O9 -1.35 -1.22 4.71
Si10 -0.17 0.93 -1.50
C11 -1.54 -0.30 -1.77
C12 0.79 1.22 -3.07
C13 -0.82 2.52 -0.79
H14 1.98 -3.14 -0.70
H15 0.73 -2.48 0.49
H16 2.45 -0.89 -1.49
H17 1.79 0.94 0.03
H18 2.01 -0.03 2.02
H19 1.06 -0.66 4.13
H20 -2.83 -1.12 2.73
H21 -1.58 -0.64 1.61
H22 -2.11 -0.47 -0.86
H23 -2.24 0.06 -2.53
H24 -1.15 -1.26 -2.11
H25 1.10 0.40 -3.45
H26 0.16 1.72 -3.81
H27 1.66 1.86 -2.89
H28 -1.30 2.35 0.17
H29 -1.56 2.97 -1.46
H30 -0.02 3.25 -0.65

Forces:
C1 -0.02 -0.01 0.02
C2 0.01 0.02 -0.02
C3 0.00 0.00 0.01
O4 -0.01 0.00 -0.03
C5 0.02 -0.01 0.04
C6 0.01 0.01 -0.01
C7 0.01 -0.01 0.04
N8 -0.05 -0.01 -0.01
O9 0.00 0.01 -0.03
Si10 -0.01 0.09 0.02
C11 -0.01 -0.02 0.02
C12 -1.98 5.26 2.37
C13 -0.02 0.00 -0.01
H14 0.00 -0.01 -0.01
H15 0.02 0.00 -0.01
H16 -0.01 0.00 0.01
H17 -0.01 0.00 -0.01
H18 0.00 0.00 0.00
H19 0.00 0.00 -0.01
H20 0.02 0.01 0.00
H21 0.01 0.01 -0.01
H22 0.01 0.01 -0.02
H23 0.01 0.00 0.00
H24 -0.01 0.01 0.00
H25 2.06 -5.50 -2.53
H26 -0.02 0.08 0.08
H27 -0.05 0.09 0.05
H28 -0.01 0.00 0.02
H29 0.01 0.00 0.00
H30 0.01 0.00 0.00

**C/N=C(/CCl)C[N+](=O)[O-]**

Energy above the relaxed shape: 0.43 eV

Positions:
C1 1.63 0.22 -1.36
N2 1.39 -0.36 -0.16
C3 0.30 -0.17 0.48
C4 0.07 -0.94 1.77
Cl5 -0.02 0.15 3.18
C6 -0.81 0.79 0.11
N7 -1.67 0.07 -0.81
O8 -2.40 -0.87 -0.39
O9 -1.71 0.49 -1.98
H10 0.92 1.00 -1.71
H11 2.61 0.69 -1.34
H12 1.69 -0.52 -2.14
H13 -0.85 -1.51 1.73
H14 0.94 -1.65 1.97
H15 -0.45 1.65 -0.41
H16 -1.40 1.03 1.01

Forces:
C1 0.91 2.50 -2.73
N2 -1.78 -1.46 3.16
C3 1.06 -0.36 0.99
C4 1.80 -0.92 -0.28
Cl5 -0.10 0.14 -0.04
C6 0.07 -0.84 1.36
N7 -3.04 -0.82 -2.08
O8 1.81 1.68 -0.43
O9 0.24 -0.78 1.52
H10 0.12 -0.39 0.14
H11 -0.03 -0.07 -0.01
H12 -0.07 -0.46 -0.34
H13 -0.30 -0.02 0.00
H14 -1.19 1.04 -0.42
H15 0.17 0.75 -0.27
H16 0.33 0.00 -0.57

**C=CO[C@H](C#N)/C=C/CO**

Energy above the relaxed shape: 0.39 eV

Positions:
C1 -3.13 -1.27 -0.01
C2 -2.52 -0.85 1.07
O3 -1.14 -0.57 1.15
C4 -0.41 -0.66 -0.07
C5 -0.27 -2.08 -0.48
N6 -0.11 -3.16 -0.79
C7 0.90 0.00 0.19
C8 1.37 0.99 -0.55
C9 2.70 1.68 -0.32
O10 2.51 2.99 -0.03
H11 -4.25 -1.47 0.10
H12 -2.74 -1.47 -1.00
H13 -2.96 -0.71 2.00
H14 -0.91 -0.17 -0.88
H15 1.51 -0.46 0.95
H16 0.74 1.42 -1.32
H17 3.31 1.60 -1.25
H18 3.24 1.11 0.47
H19 2.02 3.12 0.75

Forces:
C1 -3.21 -0.71 -0.49
C2 2.94 0.16 -0.92
O3 -1.14 -0.04 -0.18
C4 -0.35 -0.43 0.62
C5 -0.02 3.04 1.04
N6 0.34 -2.82 -0.84
C7 0.23 -1.05 0.04
C8 0.38 0.95 -0.36
C9 0.00 -2.81 -0.67
O10 1.09 1.90 -1.21
H11 1.74 0.34 -0.21
H12 0.33 0.10 0.20
H13 -0.60 0.19 1.16
H14 -0.41 0.43 -0.25
H15 0.09 0.00 0.29
H16 0.07 0.02 -0.11
H17 -0.39 0.25 0.69
H18 -0.16 0.49 -0.29
H19 -0.94 -0.01 1.49

**N#CCNC(=O)Nc1ccncc1**

Energy above the relaxed shape: 6.31 eV

Positions:
N1 -1.87 2.00 3.94
C2 -1.90 1.01 3.56
C3 -2.09 -0.26 2.94
N4 -1.82 -0.24 1.46
C5 -0.63 -0.37 0.88
O6 0.16 -0.59 1.69
N7 -0.69 -0.05 -0.39
C8 0.68 0.04 -1.17
C9 0.44 0.00 -2.66
C10 1.56 -0.01 -3.30
N11 2.78 0.16 -2.94
C12 2.86 0.03 -1.59
C13 1.89 0.04 -0.73
H14 -3.10 -0.81 3.03
H15 -1.38 -1.01 3.23
H16 -2.54 0.38 1.02
H17 -1.33 0.04 -0.89
H18 -0.64 0.00 -2.95
H19 1.43 -0.06 -4.56
H20 4.02 0.07 -1.15
H21 2.05 -0.08 0.42

Forces:
N1 0.68 14.29 5.56
C2 -1.15 -13.72 -5.22
C3 -0.18 -2.86 -2.83
N4 -7.40 2.15 0.56
C5 -5.38 2.02 1.10
O6 8.07 -2.14 2.21
N7 19.49 -1.47 5.55
C8 -9.53 -0.46 -3.90
C9 -3.46 0.05 6.81
C10 -0.81 0.54 -10.06
N11 2.37 -1.19 3.36
C12 8.62 1.55 -2.43
C13 0.33 -1.00 7.81
H14 1.28 1.66 0.34
H15 0.56 -0.17 1.04
H16 1.11 -1.11 0.20
H17 -13.39 1.75 -9.37
H18 1.56 -0.20 -0.42
H19 0.38 0.10 3.31
H20 -3.11 -0.19 -1.29
H21 -0.05 0.40 -2.34

**COC(Cl)(CSC)OC**

Energy above the relaxed shape: 8.82 eV

Positions:
C1 2.35 0.34 -0.52
O2 0.90 0.80 -0.17
C3 0.11 0.32 -0.60
Cl4 0.03 0.74 -2.67
C5 0.09 -1.20 -0.54
S6 0.14 -2.06 0.95
C7 -1.31 -1.81 1.78
O8 -1.04 0.76 0.08
C9 -1.25 2.09 -0.12
H10 2.58 -0.66 -0.10
H11 3.12 1.32 -0.17
H12 2.52 0.47 -1.55
H13 -0.71 -1.55 -0.93
H14 0.91 -1.75 -1.34
H15 -1.98 -2.14 1.11
H16 -1.16 -2.35 2.61
H17 -1.48 -0.55 2.00
H18 -0.47 2.60 0.61
H19 -0.97 2.37 -1.13
H20 -2.42 2.31 0.22

Forces:
C1 2.01 3.88 2.14
O2 34.32 18.08 13.74
C3 -28.79 -18.79 -11.98
Cl4 -0.27 -0.17 0.26
C5 5.69 -0.29 -2.23
S6 4.48 -0.86 0.86
C7 0.29 7.27 -0.41
O8 -1.80 -2.45 -1.90
C9 -1.18 2.99 3.25
H10 -0.48 1.02 -0.01
H11 -2.55 -3.20 -0.08
H12 -0.81 -0.58 -1.35
H13 -6.25 -1.89 -3.47
H14 -1.93 1.82 2.48
H15 -3.52 -1.14 -1.55
H16 -0.22 -1.89 3.28
H17 0.22 -3.83 -0.35
H18 -1.92 -0.05 -1.30
H19 -0.63 0.28 -0.23
H20 3.32 -0.19 -1.14